Conformers (computed, gas phase, atoms numbered as in the SMILES, hydrogens last, from a machine-learned potential, ±0.004 eV)

C[P@@H]Cc1ccc(C)cc1:

| conformer | shape | relative energy (eV) |
| --- | --- | --- |
| 1 | C1-P2-C3-C4 50°; P2-C3-C4-C5 80° | 0.000 |
| 2 | C1-P2-C3-C4 -70°; P2-C3-C4-C5 102° | 0.020 |
| 3 | C1-P2-C3-C4 166°; P2-C3-C4-C5 79° | 0.040 |

C[P@@H]Cc1ccccc1:

| conformer | shape | relative energy (eV) |
| --- | --- | --- |
| 1 | C1-P2-C3-C4 49°; P2-C3-C4-C5 79° | 0.000 |
| 2 | C1-P2-C3-C4 -71°; P2-C3-C4-C5 -76° | 0.021 |
| 3 | C1-P2-C3-C4 168°; P2-C3-C4-C5 -93° | 0.040 |